## Reaction enthalpies from bond strengths, computed (gas phase, 298.15 K, bond dissociation enthalpies in kJ/mol, ±2 kJ/mol)

O=CCC(=O)C(F)F + ClCl (chlorine) → Cl (hydrogen chloride) + O=CCC(=O)C(F)(F)Cl
Broken: H-C in O=CCC(=O)C(F)F 391.2, Cl-Cl in ClCl (chlorine) 242.0
Formed: H-Cl in Cl (hydrogen chloride) 431.1, C-Cl in O=CCC(=O)C(F)(F)Cl 319.6
ΔH = 633.2 - 750.7 = -117.5 kJ/mol